# Conformers, computed (gas phase, atoms numbered as in the SMILES, hydrogens last, machine-learned potential, ±0.4 kJ/mol)

## CO[C@@H]1C[C@@H](C[C@@H]2C[C@H](C(N)=O)C[C@H]2C#N)[C@H](C)[C@@H]2CCN[C@H]21

conformer: shape | ΔE (kJ/mol)
1: C1-O2-C3-C4 -145°; C4-C5-C6-C7 -170°; C5-C6-C7-C8 178°; C8-C9-C10-N11 119°; C9-C10-N11-H37 4°; O2 on C3 equatorial; C6 on C5 axial; C18 on C17 axial; C20 on C19 equatorial; N22 on C23 equatorial | 0.0
2: C1-O2-C3-C4 -78°; C4-C5-C6-C7 -60°; C5-C6-C7-C8 -154°; C8-C9-C10-N11 121°; C9-C10-N11-H37 4°; O2 on C3 equatorial; C6 on C5 axial; C18 on C17 axial; C20 on C19 equatorial; N22 on C23 equatorial | 1.6
3: C1-O2-C3-C4 -78°; C4-C5-C6-C7 -179°; C5-C6-C7-C8 -94°; C8-C9-C10-N11 107°; C9-C10-N11-H37 180°; O2 on C3 equatorial; C6 on C5 axial; C18 on C17 axial; C20 on C19 equatorial; N22 on C23 equatorial | 3.4
4: C1-O2-C3-C4 -81°; C4-C5-C6-C7 -68°; C5-C6-C7-C8 -60°; C8-C9-C10-N11 115°; C9-C10-N11-H37 -178° | 6.0
5: C1-O2-C3-C4 67°; C4-C5-C6-C7 -175°; C5-C6-C7-C8 178°; C8-C9-C10-N11 108°; C9-C10-N11-H37 0°; O2 on C3 equatorial; C6 on C5 axial; C18 on C17 axial; C20 on C19 equatorial; N22 on C23 equatorial | 8.5

## CO[C@@H]1C[C@@H](CC[C@@]23COCS[C@@H]2CCN3)C[C@H]2CCC[C@H]21

1: C1-O2-C3-C4 -68°; C4-C5-C6-C7 -176°; C5-C6-C7-C8 166°; C6-C7-C8-C9 55°; O2 on C3 axial; C6 on C5 equatorial; C19 on C18 equatorial; C21 on C22 axial; C7 on C8 axial; N16 on C8 equatorial; C14 on C13 axial | 0.0
2: C1-O2-C3-C4 -66°; C4-C5-C6-C7 -75°; C5-C6-C7-C8 157°; C6-C7-C8-C9 169°; O2 on C3 axial; C6 on C5 equatorial; C19 on C18 equatorial; C21 on C22 axial; C7 on C8 axial; N16 on C8 equatorial; C14 on C13 axial | 1.4
3: C1-O2-C3-C4 -157°; C4-C5-C6-C7 -176°; C5-C6-C7-C8 174°; C6-C7-C8-C9 -59°; O2 on C3 axial; C6 on C5 equatorial; C19 on C18 equatorial; C21 on C22 axial; C7 on C8 axial; N16 on C8 equatorial; C14 on C13 axial | 9.3
4: C1-O2-C3-C4 -69°; C4-C5-C6-C7 -63°; C5-C6-C7-C8 178°; C6-C7-C8-C9 56° | 24.4
5: C1-O2-C3-C4 59°; C4-C5-C6-C7 56°; C5-C6-C7-C8 144°; C6-C7-C8-C9 170°; O2 on C3 axial; C6 on C5 equatorial; C19 on C18 equatorial; C21 on C22 axial; C7 on C8 axial; N16 on C8 equatorial; C14 on C13 axial | 26.1

## CO[C@@H]1C[C@@H](CC[C@@]23COCS[C@H]2CCN3)C[C@@H]2CCC[C@H]21

1: C1-O2-C3-C4 71°; C4-C5-C6-C7 -174°; C5-C6-C7-C8 168°; C6-C7-C8-C9 63°; O2 on C3 equatorial; C6 on C5 axial; C19 on C18 equatorial; C21 on C22 equatorial; C7 on C8 axial; N16 on C8 equatorial; C14 on C13 equatorial | 0.0
2: C1-O2-C3-C4 -175°; C4-C5-C6-C7 -178°; C5-C6-C7-C8 170°; C6-C7-C8-C9 56° | 7.9
3: C1-O2-C3-C4 -78°; C4-C5-C6-C7 -71°; C5-C6-C7-C8 179°; C6-C7-C8-C9 71° | 9.1
4: C1-O2-C3-C4 -76°; C4-C5-C6-C7 -71°; C5-C6-C7-C8 176°; C6-C7-C8-C9 -49°; O2 on C3 equatorial; C6 on C5 axial; C19 on C18 equatorial; C21 on C22 equatorial; C7 on C8 axial; N16 on C8 equatorial; C14 on C13 equatorial | 10.0
5: C1-O2-C3-C4 -79°; C4-C5-C6-C7 52°; C5-C6-C7-C8 166°; C6-C7-C8-C9 58° | 10.3

## CO[C@@H]1C[C@@H](CCc2cncnn2)[C@@H](OC(F)(F)F)N1

1: C1-O2-C3-C4 177°; C4-C5-C6-C7 174°; C5-C6-C7-C8 58°; C6-C7-C8-C9 84°; C5-C14-O15-C16 -158° | 0.0
2: C1-O2-C3-C4 56°; C4-C5-C6-C7 -63°; C5-C6-C7-C8 -60°; C6-C7-C8-C9 -87°; C5-C14-O15-C16 -155° | 3.3
3: C1-O2-C3-C4 -83°; C4-C5-C6-C7 -60°; C5-C6-C7-C8 -55°; C6-C7-C8-C9 123°; C5-C14-O15-C16 -154° | 11.4
4: C1-O2-C3-C4 -83°; C4-C5-C6-C7 -78°; C5-C6-C7-C8 64°; C6-C7-C8-C9 -119°; C5-C14-O15-C16 -152° | 12.9
5: C1-O2-C3-C4 178°; C4-C5-C6-C7 36°; C5-C6-C7-C8 179°; C6-C7-C8-C9 110°; C5-C14-O15-C16 -157° | 15.5

## CO[C@@H]1C[C@H](CCc2cncnn2)[C@H](OC(F)(F)F)N1

1: C1-O2-C3-C4 -175°; C4-C5-C6-C7 168°; C5-C6-C7-C8 72°; C6-C7-C8-C9 75°; C5-C14-O15-C16 175° | 0.0
2: C1-O2-C3-C4 -76°; C4-C5-C6-C7 -175°; C5-C6-C7-C8 -58°; C6-C7-C8-C9 140°; C5-C14-O15-C16 159° | 2.8
3: C1-O2-C3-C4 180°; C4-C5-C6-C7 169°; C5-C6-C7-C8 67°; C6-C7-C8-C9 77°; C5-C14-O15-C16 -176° | 6.1
4: C1-O2-C3-C4 59°; C4-C5-C6-C7 166°; C5-C6-C7-C8 69°; C6-C7-C8-C9 78°; C5-C14-O15-C16 174° | 8.1

## CO[C@@H]1C[C@@H](CN)[C@@H](O)[C@@H](CCO)[C@@]1(CN)NC(C)=O

1: C1-O2-C3-C4 -96°; C4-C5-C6-N7 62°; C5-C6-N7-H30 -74°; C5-C8-O9-H33 -35°; C8-C10-C11-C12 -101°; O2 on C3 axial; C6 on C5 equatorial; O9 on C8 axial; C11 on C10 equatorial; C15 on C14 equatorial; N17 on C14 axial; hydrogen bond O9-H···N7 1.87 Å; hydrogen bond N16-H···O20 1.99 Å; hydrogen bond N17-H···O9 1.88 Å | 0.0
2: C1-O2-C3-C4 -95°; C4-C5-C6-N7 -172°; C5-C6-N7-H30 73°; C5-C8-O9-H33 -154°; C8-C10-C11-C12 -46°; O2 on C3 axial; C6 on C5 equatorial; O9 on C8 axial; C11 on C10 equatorial; C15 on C14 equatorial; N17 on C14 axial; hydrogen bond O9-H···O13 1.95 Å; hydrogen bond N16-H···O20 1.99 Å; hydrogen bond N17-H···O9 1.91 Å | 2.6
3: C1-O2-C3-C4 -85°; C4-C5-C6-N7 161°; C5-C6-N7-H30 64°; C5-C8-O9-H33 -69°; C8-C10-C11-C12 -53°; O2 on C3 axial; C6 on C5 equatorial; O9 on C8 axial; C11 on C10 equatorial; C15 on C14 equatorial; N17 on C14 axial; hydrogen bond O9-H···N7 2.22 Å; hydrogen bond N17-H···O9 2.00 Å | 9.4
4: C1-O2-C3-C4 -93°; C4-C5-C6-N7 61°; C5-C6-N7-H30 167°; C5-C8-O9-H33 -35°; C8-C10-C11-C12 170°; O2 on C3 axial; C6 on C5 equatorial; O9 on C8 axial; C11 on C10 equatorial; C15 on C14 equatorial; N17 on C14 axial; hydrogen bond O9-H···N7 1.86 Å; hydrogen bond N16-H···O20 2.01 Å; hydrogen bond N17-H···O9 1.92 Å | 15.0
5: C1-O2-C3-C4 -61°; C4-C5-C6-N7 -170°; C5-C6-N7-H30 -166°; C5-C8-O9-H33 81°; C8-C10-C11-C12 -56°; hydrogen bond O9-H···O20 1.71 Å; hydrogen bond N17-H···N16 2.13 Å | 19.4